Effects of one substituent (calculated, isolated molecules, 298.15 K, ±0.02 eV)

**Bond dissociation enthalpy**

substituent,molecule,product,bond dissociation enthalpy (eV)
chloro,CC(=O)Oc1ccncc1Cl,CC(=O)Oc1ccn[c]c1Cl + [H],4.714
hydroxy,CC(=O)Oc1ccncc1O,CC(=O)Oc1ccn[c]c1O + [H],4.699
H,CC(=O)Oc1ccncc1,CC(=O)Oc1c[c]ncc1 + [H],4.667
cyano,CC(=O)Oc1ccncc1C#N,CC(=O)Oc1ccn[c]c1C#N + [H],4.723
isopropyl,CC(=O)Oc1ccncc1C(C)C,CC(=O)Oc1ccn[c]c1C(C)C + [H],4.609
trifluoromethyl,CC(=O)Oc1ccncc1C(F)(F)F,CC(=O)Oc1ccn[c]c1C(F)(F)F + [H],4.708
methylsulfonyl,CC(=O)Oc1ccncc1S(C)(=O)=O,CC(=O)Oc1ccn[c]c1S(C)(=O)=O + [H],4.708
acetyl,CC(=O)Oc1ccncc1C(C)=O,CC(=O)Oc1ccn[c]c1C(C)=O + [H],4.592
methyl,CC(=O)Oc1ccncc1C,CC(=O)Oc1ccn[c]c1C + [H],4.656
fluoro,CC(=O)Oc1ccncc1F,CC(=O)Oc1ccn[c]c1F + [H],4.700
hydroxymethyl,CC(=O)Oc1ccncc1CO,CC(=O)Oc1ccn[c]c1CO + [H],4.681
methoxycarbonyl,COC(=O)c1cnccc1OC(C)=O,COC(=O)c1[c]nccc1OC(C)=O + [H],4.691
ethyl,CCc1cnccc1OC(C)=O,CCc1[c]nccc1OC(C)=O + [H],4.652
phenyl,CC(=O)Oc1ccncc1-c1ccccc1,CC(=O)Oc1ccn[c]c1-c1ccccc1 + [H],4.665
amino,CC(=O)Oc1ccncc1N,CC(=O)Oc1ccn[c]c1N + [H],4.627
nitro,CC(=O)Oc1ccncc1[N+](=O)[O-],CC(=O)Oc1ccn[c]c1[N+](=O)[O-] + [H],4.741
aminomethyl,CC(=O)Oc1ccncc1CN,CC(=O)Oc1ccn[c]c1CN + [H],4.637
bromo,CC(=O)Oc1ccncc1Br,CC(=O)Oc1ccn[c]c1Br + [H],4.710
mercapto,CC(=O)Oc1ccncc1S,CC(=O)Oc1ccn[c]c1S + [H],4.677
dimethylamino,CC(=O)Oc1ccncc1N(C)C,CC(=O)Oc1ccn[c]c1N(C)C + [H],4.595

substituent,molecule,product,bond dissociation enthalpy (eV)
methoxy,COCOc1cccc(N)c1,[CH2]OC + Nc1cccc([O])c1,2.976
benzyl,Nc1cccc(OCCc2ccccc2)c1,Nc1cccc([O])c1 + [CH2]Cc1ccccc1,2.924
tert-butyl,CC(C)(C)COc1cccc(N)c1,[CH2]C(C)(C)C + Nc1cccc([O])c1,2.949
carbamoyl,NC(=O)COc1cccc(N)c1,[CH2]C(N)=O + Nc1cccc([O])c1,2.742
methoxycarbonyl,COC(=O)COc1cccc(N)c1,[CH2]C(=O)OC + Nc1cccc([O])c1,2.567
acetoxy,CC(=O)OCOc1cccc(N)c1,[CH2]OC(C)=O + Nc1cccc([O])c1,2.972
mercapto,Nc1cccc(OCS)c1,Nc1cccc([O])c1 + [CH2]S,2.576
cyano,N#CCOc1cccc(N)c1,[CH2]C#N + Nc1cccc([O])c1,2.356
ethyl,CCCOc1cccc(N)c1,[CH2]CC + Nc1cccc([O])c1,2.903
phenyl,Nc1cccc(OCc2ccccc2)c1,Nc1cccc([O])c1 + [CH2]c1ccccc1,2.322
bromo,Nc1cccc(OCBr)c1,Nc1cccc([O])c1 + [CH2]Br,2.852
dimethylamino,CN(C)COc1cccc(N)c1,[CH2]N(C)C + Nc1cccc([O])c1,2.699
ethynyl,C#CCOc1cccc(N)c1,C#C[CH2] + Nc1cccc([O])c1,2.247
methylthio,CSCOc1cccc(N)c1,[CH2]SC + Nc1cccc([O])c1,2.538
chloro,Nc1cccc(OCCl)c1,Nc1cccc([O])c1 + [CH2]Cl,2.820
formyl,Nc1cccc(OCC=O)c1,Nc1cccc([O])c1 + [CH2]C=O,2.474
aminomethyl,NCCOc1cccc(N)c1,[CH2]CN + Nc1cccc([O])c1,2.936
hydroxymethyl,Nc1cccc(OCCO)c1,Nc1cccc([O])c1 + [CH2]CO,2.946
fluoro,Nc1cccc(OCF)c1,Nc1cccc([O])c1 + [CH2]F,3.170
methyl,CCOc1cccc(N)c1,[CH2]C + Nc1cccc([O])c1,2.888

**Oxime formation with NO**

substituent,molecule,product,reaction enthalpy (eV)
hydroxymethyl,O=C(CCO)c1cccc(-c2ccccc2)c1,OCCC(=NO)c1cccc(-c2ccccc2)c1 + O,-0.345
cyclopropyl,O=C(CC1CC1)c1cccc(-c2ccccc2)c1,ON=C(CC1CC1)c1cccc(-c2ccccc2)c1 + O,-0.451
cyano,N#CCC(=O)c1cccc(-c2ccccc2)c1,N#CCC(=NO)c1cccc(-c2ccccc2)c1 + O,-0.449
ethyl,CCCC(=O)c1cccc(-c2ccccc2)c1,CCCC(=NO)c1cccc(-c2ccccc2)c1 + O,-0.430
hydroxy,O=C(CO)c1cccc(-c2ccccc2)c1,OCC(=NO)c1cccc(-c2ccccc2)c1 + O,-0.312
ethynyl,C#CCC(=O)c1cccc(-c2ccccc2)c1,C#CCC(=NO)c1cccc(-c2ccccc2)c1 + O,-0.429
vinyl,C=CCC(=O)c1cccc(-c2ccccc2)c1,C=CCC(=NO)c1cccc(-c2ccccc2)c1 + O,-0.466
aminomethyl,NCCC(=O)c1cccc(-c2ccccc2)c1,NCCC(=NO)c1cccc(-c2ccccc2)c1 + O,-0.400
methylthio,CSCC(=O)c1cccc(-c2ccccc2)c1,CSCC(=NO)c1cccc(-c2ccccc2)c1 + O,-0.354
isopropyl,CC(C)CC(=O)c1cccc(-c2ccccc2)c1,CC(C)CC(=NO)c1cccc(-c2ccccc2)c1 + O,-0.442
carboxy,O=C(O)CC(=O)c1cccc(-c2ccccc2)c1,O=C(O)CC(=NO)c1cccc(-c2ccccc2)c1 + O,-0.465
nitro,O=C(C[N+](=O)[O-])c1cccc(-c2ccccc2)c1,O=[N+]([O-])CC(=NO)c1cccc(-c2ccccc2)c1 + O,-0.500
dimethylamino,CN(C)CC(=O)c1cccc(-c2ccccc2)c1,CN(C)CC(=NO)c1cccc(-c2ccccc2)c1 + O,-0.439
H,CC(=O)c1cccc(-c2ccccc2)c1,CC(=NO)c1cccc(-c2ccccc2)c1 + O,-0.433
methyl,CCC(=O)c1cccc(-c2ccccc2)c1,CCC(=NO)c1cccc(-c2ccccc2)c1 + O,-0.411
carbamoyl,NC(=O)CC(=O)c1cccc(-c2ccccc2)c1,NC(=O)CC(=NO)c1cccc(-c2ccccc2)c1 + O,-0.483
amino,NCC(=O)c1cccc(-c2ccccc2)c1,NCC(=NO)c1cccc(-c2ccccc2)c1 + O,-0.323
fluoro,O=C(CF)c1cccc(-c2ccccc2)c1,ON=C(CF)c1cccc(-c2ccccc2)c1 + O,-0.461
mercapto,O=C(CS)c1cccc(-c2ccccc2)c1,ON=C(CS)c1cccc(-c2ccccc2)c1 + O,-0.464
bromo,O=C(CBr)c1cccc(-c2ccccc2)c1,ON=C(CBr)c1cccc(-c2ccccc2)c1 + O,-0.481